**Reaction thermochemistry (computed, isolated molecules, 298.15 K, ±0.6 kcal/mol)**

| reaction | ΔH (kcal/mol) |
| --- | --- |
| Nn1nncc1Cl + Cl = Nn1ccnn1 + ClCl | 23.7 |
| Nn1cc(Cl)nn1 + Cl = Nn1ccnn1 + ClCl | 25.9 |
| CNC(=O)Cn1ccnn1 + O = O=C(O)Cn1ccnn1 + CN | 10.3 |
| O=C(O)Cn1nncc1[N+](=O)[O-] + O = O=C(O)Cn1ccnn1 + O[N+](=O)[O-] | 23.3 |